Reaction enthalpies from bond strengths (calculated, gas phase, 298.15 K, bond dissociation enthalpies in kcal/mol, ±0.5 kcal/mol)

CN(C)CNS(=O)(=O)CO + ammonia, N → CN(C)CNS(=O)(=O)CN + water, O
Broken: C-O in CN(C)CNS(=O)(=O)CO 98.9, N-H in ammonia, N 107.2
Formed: C-N in CN(C)CNS(=O)(=O)CN 91.4, O-H in water, O 118.6
ΔH = 206.1 - 210.0 = -3.9 kcal/mol

CC1Oc2nnsc2O1 + chlorine, ClCl → ClCC1Oc2nnsc2O1 + hydrogen chloride, Cl
Broken: C-H in CC1Oc2nnsc2O1 104.3, Cl-Cl in chlorine, ClCl 57.8
Formed: C-Cl in ClCC1Oc2nnsc2O1 83.1, H-Cl in hydrogen chloride, Cl 103.0
ΔH = 162.1 - 186.1 = -24.0 kcal/mol

O=[N+]([O-])c1nc(Cc2ccccc2)cs1 + methane, C → Cc1csc([N+](=O)[O-])n1 + toluene, Cc1ccccc1
Broken: C-C in O=[N+]([O-])c1nc(Cc2ccccc2)cs1 95.5, C-H in methane, C 104.7
Formed: C-C in Cc1csc([N+](=O)[O-])n1 108.5, C-H in toluene, Cc1ccccc1 89.5
ΔH = 200.2 - 198.0 = 2.2 kcal/mol